**Calculated proton affinities (gas phase, 298.15 K, ±0.6 kcal/mol)**

CCS(=O)(=O)CC(=O)c1noc(C(=O)OC)c1SCN:

ion formed: atom; proton affinity (kcal/mol)
CCS(=O)(=O)CC(=O)c1noc(C(=O)OC)c1SC[NH3+]: N; 227.6
CCS(=O)(=O)CC(=O)c1[nH+]oc(C(=O)OC)c1SCN: N; 209.5

CCc1coc(C=O)n1:

CCc1coc(C=O)[nH+]1: N; 210.1
CCc1coc(C=[OH+])n1: O; 195.8